Effects of one substituent (calculated, isolated molecules, 298.15 K, from a machine-learned potential, ±0.02 eV)

Bond dissociation enthalpy

substituent: molecule; product; bond dissociation enthalpy (eV)
hydroxymethyl: O=S(=O)(CO)NCCO; O=S(=O)(CO)N[CH]CO + [H]; 4.119
benzyl: O=S(=O)(CO)NCCc1ccccc1; O=S(=O)(CO)N[CH]Cc1ccccc1 + [H]; 4.132
ethyl: CCCNS(=O)(=O)CO; CC[CH]NS(=O)(=O)CO + [H]; 4.109
isopropyl: CC(C)CNS(=O)(=O)CO; CC(C)[CH]NS(=O)(=O)CO + [H]; 4.122
tert-butyl: CC(C)(C)CNS(=O)(=O)CO; CC(C)(C)[CH]NS(=O)(=O)CO + [H]; 4.147
aminomethyl: NCCNS(=O)(=O)CO; NC[CH]NS(=O)(=O)CO + [H]; 4.077
trifluoromethyl: O=S(=O)(CO)NCC(F)(F)F; O=S(=O)(CO)N[CH]C(F)(F)F + [H]; 4.184
amino: NCNS(=O)(=O)CO; N[CH]NS(=O)(=O)CO + [H]; 4.087
cyclopropyl: O=S(=O)(CO)NCC1CC1; O=S(=O)(CO)N[CH]C1CC1 + [H]; 4.036
H: CNS(=O)(=O)CO; [CH2]NS(=O)(=O)CO + [H]; 4.150
carboxy: O=C(O)CNS(=O)(=O)CO; O=C(O)[CH]NS(=O)(=O)CO + [H]; 3.653
methyl: CCNS(=O)(=O)CO; C[CH]NS(=O)(=O)CO + [H]; 4.085

dimethylphosphino: CP(C)C(O)CO; CP(C)[C](O)CO + [H]; 3.942
benzyl: OCC(O)Cc1ccccc1; OC[C](O)Cc1ccccc1 + [H]; 4.108
chloromethyl: OCC(O)CCl; OC[C](O)CCl + [H]; 4.035
hydroxy: OCC(O)O; OC[C](O)O + [H]; 4.230
allyl: C=CCC(O)CO; C=CC[C](O)CO + [H]; 4.115
acetyl: CC(=O)C(O)CO; CC(=O)[C](O)CO + [H]; 3.601
H: OCCO; O[CH]CO + [H]; 4.091
hydroxymethyl: OCC(O)CO; OC[C](O)CO + [H]; 4.146
mercapto: OCC(O)S; OC[C](O)S + [H]; 4.075
phenyl: OCC(O)c1ccccc1; OC[C](O)c1ccccc1 + [H]; 3.758
fluoromethyl: OCC(O)CF; OC[C](O)CF + [H]; 4.142
formyl: O=CC(O)CO; O=C[C](O)CO + [H]; 3.489

Hydrolysis of the C(=O)-O bond with O

substituent: molecule; product; reaction enthalpy (eV)
methoxy: COCC(=O)OCSC; COCC(=O)O + CSCO; 0.062
tert-butyl: CSCOC(=O)CC(C)(C)C; CC(C)(C)CC(=O)O + CSCO; 0.131
vinyl: C=CCC(=O)OCSC; C=CCC(=O)O + CSCO; 0.085
trifluoromethyl: CSCOC(=O)CC(F)(F)F; CSCO + O=C(O)CC(F)(F)F; 0.087
chloro: CSCOC(=O)CCl; CSCO + O=C(O)CCl; 0.098
hydroxymethyl: CSCOC(=O)CCO; CSCO + O=C(O)CCO; 0.059
ethyl: CCCC(=O)OCSC; CCCC(=O)O + CSCO; 0.084
H: CSCOC(C)=O; CC(=O)O + CSCO; 0.075
cyclopropyl: CSCOC(=O)CC1CC1; CSCO + O=C(O)CC1CC1; 0.095
azido: CSCOC(=O)CN=[N+]=[N-]; CSCO + [N-]=[N+]=NCC(=O)O; 0.099
acetamido: CSCOC(=O)CNC(C)=O; CC(=O)NCC(=O)O + CSCO; 0.079
hydroxy: CSCOC(=O)CO; CSCO + O=C(O)CO; 0.086